## Calculated isomers (isolated molecules, 298.15 K)

### C10H19NO (±0.01 eV)

| isomer | relative enthalpy (eV) |
| --- | --- |
| OCC[C@H]1CCC[C@H]2NCC[C@H]12 | 0.000 |
| OCC[C@H]1CCC[C@H]2NCC[C@@H]12 | 0.007 |
| OCC[C@H]1CCC[C@@H]2NCC[C@H]12 | 0.008 |
| OCC[C@H]1CCC[C@@H]2NCC[C@@H]12 | 0.113 |

### C14H29N3O3 (±0.04 eV)

| isomer | relative enthalpy (eV) |
| --- | --- |
| CN(N)[C@H]1[C@H](C(=O)O)[C@@H](CN)CC[C@@H]1C(C)(C)CCO | 0.000 |
| CCO[C@]12CCN([C@@](C)(CNO)NC)[C@H]1CCCCO2 | 1.850 |

### C8H13F3N2O5S (±0.013 eV)

| isomer | relative enthalpy (eV) |
| --- | --- |
| CS(=O)(=O)[C@]1(N)[C@H](OC(F)(F)F)CCC[C@H]1[N+](=O)[O-] | 0.000 |
| CS(=O)(=O)[C@]1(N)[C@@H](OC(F)(F)F)CCC[C@@H]1[N+](=O)[O-] | 0.095 |
| CS(=O)(=O)[C@@]1(N)[C@H](OC(F)(F)F)CCC[C@@H]1[N+](=O)[O-] | 0.097 |
| CS(=O)(=O)[C@]1(N)[C@H](OC(F)(F)F)CCC[C@@H]1[N+](=O)[O-] | 0.235 |